Calculated enthalpies of isomers of C4H9F3N2O2 (isolated molecules, 298.15 K, machine-learned potential, ±0.5 kcal/mol)

isomer: relative enthalpy (kcal/mol)
NC[C@@](N)(O)COC(F)(F)F: 6.1
NCC[C@@](N)(O)OC(F)(F)F: 0.0